Electron affinities of radicals, computed (isolated molecules, 298.15 K, from a machine-learned potential, ±2 kJ/mol)

radical: anion; electron affinity (kJ/mol)
O=C([CH]S)Nc1cccc([N+](=O)[O-])c1: O=C([CH-]S)Nc1cccc([N+](=O)[O-])c1; 237.9
O=C(C[S])Nc1cccc([N+](=O)[O-])c1: O=C(C[S-])Nc1cccc([N+](=O)[O-])c1; 302.3
O=C(CS)[N]c1cccc([N+](=O)[O-])c1: O=C(CS)[N-]c1cccc([N+](=O)[O-])c1; 341.9
[C]#CC(N)C(=O)NCCl: [C-]#CC(N)C(=O)NCCl; 365.2
C#C[C](N)C(=O)NCCl: C#C[C-](N)C(=O)NCCl; 163.9
C#CC(N)C(=O)[N]CCl: C#CC(N)C(=O)[N-]CCl; 345.2
CC[CH]C(=O)CNC(C)=O: CC[CH-]C(=O)CNC(C)=O; 213.1
CCCC(=O)[CH]NC(C)=O: CCCC(=O)[CH-]NC(C)=O; 181.3
CCCC(=O)C[N]C(C)=O: CCCC(=O)C[N-]C(C)=O; 295.9
[CH2]C(=O)NCC(=O)CCC: [CH2-]C(=O)NCC(=O)CCC; 178.8
[C]#Cc1cc(NC(C)=O)cc(C(C)(C)C)c1: [C-]#Cc1cc(NC(C)=O)cc(C(C)(C)C)c1; 317.9
C#Cc1cc([N]C(C)=O)cc(C(C)(C)C)c1: C#Cc1cc([N-]C(C)=O)cc(C(C)(C)C)c1; 275.3
C#Cc1cc(NC([CH2])=O)cc(C(C)(C)C)c1: C#Cc1cc(NC([CH2-])=O)cc(C(C)(C)C)c1; 199.3
O=Cc1ccc([S])nn1: O=Cc1ccc([S-])nn1; 328.9
[NH]C(=O)C1CCC(OC(F)(F)F)C1=O: [NH-]C(=O)C1CCC(OC(F)(F)F)C1=O; 325.3
NC(=O)[C]1CCC(OC(F)(F)F)C1=O: NC(=O)[C-]1CCC(OC(F)(F)F)C1=O; 298.9
NC(=O)C1CC[C](OC(F)(F)F)C1=O: NC(=O)C1CC[C-](OC(F)(F)F)C1=O; 257.9
C=C[C](OCC=CCc1ccccc1)C(C)=O: C=C[C-](OCC=CCc1ccccc1)C(C)=O; 181.4
[CH2]C(=O)C(C=C)OCC=CCc1ccccc1: C=CC(OCC=CCc1ccccc1)C([CH2-])=O; 218.0